# Tautomers (computed, isolated molecules, 298.15 K, machine-learned potential, ±1.9 kJ/mol)

tautomer A: tautomer B | ΔH (A to B) (kJ/mol) | ΔG (A to B) (kJ/mol) | B at equilibrium (%)
- CC(C)C(CP(C)C)N=O: CC(C)C(CP(C)C)=NO | -79.7 | -78.5 | >99
- CC(C)C(Cc1ccncc1)N=O: CC(C)C(Cc1ccncc1)=NO | -74.4 | -70.9 | >99
- CC(C)CC(N=O)N(C)C: CC(C)CC(=NO)N(C)C | -88.7 | -87.6 | >99